Computed bonds broken and formed (gas phase, 298.15 K, bond dissociation enthalpies in kJ/mol, machine-learned potential, ±1.9 kJ/mol):

CC(=O)C(F)(F)F + chlorine, ClCl → chloromethane, CCl + O=C(Cl)C(F)(F)F; broken C-C in CC(=O)C(F)(F)F 374, Cl-Cl in chlorine, ClCl 242; formed C-Cl in chloromethane, CCl 350, C-Cl in O=C(Cl)C(F)(F)F 345; ΔH 616 - 695 = -79 kJ/mol

CC(=O)C(N)=O + hydrogen, [H][H] → ammonia, N + CC(=O)C=O; broken N-C in CC(=O)C(N)=O 425, H-H in hydrogen, [H][H] 435; formed N-H in ammonia, N 449, C-H in CC(=O)C=O 371; ΔH 860 - 820 = 40 kJ/mol

CC(=O)CB(O)O + hydrogen, [H][H] → methane, C + O=CCB(O)O; broken C-C in CC(=O)CB(O)O 360, H-H in hydrogen, [H][H] 435; formed C-H in methane, C 438, C-H in O=CCB(O)O 378; ΔH 795 - 816 = -21 kJ/mol

CC(=O)CC(=O)C#N + hydrogen bromide, Br → N#CC(=O)CC(=O)Br + methane, C; broken C-C in CC(=O)CC(=O)C#N 361, Br-H in hydrogen bromide, Br 365; formed C-Br in N#CC(=O)CC(=O)Br 283, C-H in methane, C 438; ΔH 726 - 721 = 5 kJ/mol